Proton affinities of C=CCC1CCC(P(C)C)CC1, computed (isolated molecules, 298.15 K, machine-learned potential, ±0.02 eV)

ion formed	atom	proton affinity (eV)
C=CCC1CCC([PH+](C)C)CC1	P	10.149